# Conformers (calculated, gas phase, atoms numbered as in the SMILES, hydrogens last, machine-learned potential, ±0.4 kJ/mol)

## CC(C)(COC(F)(F)F)[C@@H]1CCO[C@H]1/C=N\O

{"conformer": "1", "shape": "C1-C2-C4-O5 -180°; C2-C4-O5-C6 170°; C4-O5-C6-F7 176°; C1-C2-C10-C11 64°; O13-C14-C15-N16 -127°", "delta_e_kj_per_mol": 0.00}
{"conformer": "2", "shape": "C1-C2-C4-O5 -63°; C2-C4-O5-C6 170°; C4-O5-C6-F7 175°; C1-C2-C10-C11 -64°; O13-C14-C15-N16 -127°", "delta_e_kj_per_mol": 0.82}
{"conformer": "3", "shape": "C1-C2-C4-O5 -179°; C2-C4-O5-C6 175°; C4-O5-C6-F7 179°; C1-C2-C10-C11 61°; O13-C14-C15-N16 -128°", "delta_e_kj_per_mol": 2.97}
{"conformer": "4", "shape": "C1-C2-C4-O5 63°; C2-C4-O5-C6 -180°; C4-O5-C6-F7 -61°; C1-C2-C10-C11 64°; O13-C14-C15-N16 -126°", "delta_e_kj_per_mol": 5.60}

## CC(C)(COC(F)(F)F)[C@@H]1CCS[C@@H]1F

{"conformer": "1", "shape": "C1-C2-C4-O5 -180°; C2-C4-O5-C6 -172°; C4-O5-C6-F7 -56°; C1-C2-C10-C11 44°", "delta_e_kj_per_mol": 0.00}
{"conformer": "2", "shape": "C1-C2-C4-O5 178°; C2-C4-O5-C6 178°; C4-O5-C6-F7 -61°; C1-C2-C10-C11 44°", "delta_e_kj_per_mol": 0.11}
{"conformer": "3", "shape": "C1-C2-C4-O5 177°; C2-C4-O5-C6 177°; C4-O5-C6-F7 -61°; C1-C2-C10-C11 45°", "delta_e_kj_per_mol": 1.33}
{"conformer": "4", "shape": "C1-C2-C4-O5 57°; C2-C4-O5-C6 171°; C4-O5-C6-F7 57°; C1-C2-C10-C11 167°", "delta_e_kj_per_mol": 4.29}
{"conformer": "5", "shape": "C1-C2-C4-O5 -64°; C2-C4-O5-C6 171°; C4-O5-C6-F7 58°; C1-C2-C10-C11 43°", "delta_e_kj_per_mol": 6.11}